# Electron affinities of radicals (calculated, isolated molecules, 298.15 K, from a machine-learned potential, ±0.6 kcal/mol)

| radical | anion | electron affinity (kcal/mol) |
| --- | --- | --- |
| C=CCC(O)[CH]C(N)=O | C=CCC(O)[CH-]C(N)=O | 44.1 |
| C=CC(OCC=C[CH]C#N)OC(C)=O | C=CC(OCC=C[CH-]C#N)OC(C)=O | 49.1 |
| [CH2]C(=O)OC(C=C)OCC=CCC#N | C=CC(OCC=CCC#N)OC([CH2-])=O | 55.0 |
| N#Cc1cnc2ccc(N=CN3CC(C[O])C3)cc2c1 | N#Cc1cnc2ccc(N=CN3CC(C[O-])C3)cc2c1 | 60.5 |
| CN(C)c1cccc(C([NH])=O)c1 | CN(C)c1cccc(C([NH-])=O)c1 | 68.5 |
| C=CCC([O])CC(N)=O | C=CCC([O-])CC(N)=O | 69.0 |
| C=CCC(O)CC([NH])=O | C=CCC(O)CC([NH-])=O | 78.0 |
| CCCC([O])(C#N)Oc1ccccc1 | CCCC([O-])(C#N)Oc1ccccc1 | 86.9 |